Calculated electron affinities of radicals (gas phase, 298.15 K, ±0.02 eV):

radical: anion, electron affinity (eV)
CC(C)OC(=O)[CH]Oc1ccccc1: CC(C)OC(=O)[CH-]Oc1ccccc1, 1.762
CC(C)OC(=O)[CH]P(C)C: CC(C)OC(=O)[CH-]P(C)C, 2.024
CC(C)OC(=O)[CH]OC(F)(F)F: CC(C)OC(=O)[CH-]OC(F)(F)F, 2.097